**Geometry and vibrations, computed (isolated molecules, Å, at the energy minimum)**

C=CCS, C3H6S

Frequencies (harmonic, cm-1): 110, 239, 290, 412, 608, 740, 803, 937, 943, 1002, 1022, 1121, 1244, 1273, 1321, 1450, 1483, 1688, 2706, 3062, 3118, 3146, 3170, 3241
Zero-point energy: 210.1 kJ/mol
Entropy at 298.15 K (vibrations below 60 cm^-1 counted as 60): 305.3 J/(mol K)
Rotational constants (GHz): 20.018, 2.824, 2.729

10
C3H6S
C 1.162 0.167 1.040
C -0.056 -0.223 0.667
C -0.419 -0.537 -0.744
S -1.723 0.561 -1.382
H 1.963 0.267 0.319
H 1.389 0.394 2.071
H -0.851 -0.307 1.398
H 0.454 -0.491 -1.392
H -0.850 -1.535 -0.826
H -1.069 1.704 -1.151

CC(C)(C)N(CF)C(=O)O, C6H12FNO2

Frequencies (harmonic, cm-1): 61, 96, 100, 148, 225, 241, 254, 312, 354, 374, 386, 417, 428, 472, 520, 544, 558, 662, 731, 797, 851, 944, 950, 971, 980, 995, 1057, 1065, 1130, 1218, 1236, 1264, 1275, 1322, 1337, 1402, 1404, 1426, 1435, 1458, 1482, 1501, 1505, 1507, 1523, 1533, 1550, 1797, 3042, 3044, 3048, 3113, 3120, 3123, 3134, 3148, 3153, 3169, 3214, 3812
Zero-point energy: 490.0 kJ/mol
Entropy at 298.15 K (vibrations below 60 cm^-1 counted as 60): 421.9 J/(mol K)
Rotational constants (GHz): 1.569, 1.313, 0.897

22
C6H12FNO2
C 1.867 -0.079 -0.177
C 0.470 0.463 0.111
C 0.313 1.780 -0.645
C 0.331 0.669 1.619
N -0.556 -0.520 -0.364
C -0.189 -1.869 -0.616
F 0.041 -2.557 0.577
C -1.881 -0.214 -0.194
O -2.322 0.839 0.201
O -2.701 -1.233 -0.549
H 2.063 -1.013 0.347
H 2.585 0.659 0.175
H 2.035 -0.219 -1.245
H 0.394 1.609 -1.719
H 1.113 2.457 -0.346
H -0.640 2.251 -0.433
H -0.646 1.074 1.868
H 1.093 1.369 1.960
H 0.470 -0.277 2.140
H -0.987 -2.382 -1.135
H 0.733 -1.916 -1.180
H -3.588 -0.890 -0.394

Br[C@H]1NC[C@H](N[C@@H]2CCC[C@H]3CNCC[C@H]32)N1, C12H23BrN4

Frequencies (harmonic, cm-1): 13, 32, 48, 77, 101, 123, 159, 178, 202, 220, 260, 277, 293, 317, 354, 394, 416, 448, 460, 483, 519, 526, 560, 606, 632, 673, 692, 758, 770, 813, 837, 850, 865, 873, 884, 904, 916, 932, 941, 958, 997, 1012, 1022, 1024, 1029, 1042, 1063, 1082, 1086, 1101, 1125, 1150, 1160, 1168, 1183, 1187, 1192, 1195, 1212, 1223, 1248, 1255, 1283, 1296, 1306, 1308, 1323, 1332, 1344, 1351, 1355, 1367, 1373, 1387, 1395, 1405, 1411, 1414, 1415, 1430, 1464, 1482, 1486, 1489, 1492, 1498, 1501, 1511, 1513, 1517, 1522, 2924, 2924, 2956, 2971, 3032, 3033, 3036, 3038, 3042, 3045, 3069, 3070, 3076, 3082, 3088, 3095, 3105, 3138, 3212, 3486, 3540, 3611, 3628
Zero-point energy: 946.8 kJ/mol
Entropy at 298.15 K (vibrations below 60 cm^-1 counted as 60): 537.8 J/(mol K)
Rotational constants (GHz): 1.031, 0.128, 0.126

40
C12H23BrN4
Br 4.485 1.774 3.669
C 3.949 0.819 1.752
N 3.881 -0.551 1.931
C 2.577 -0.812 2.543
C 1.687 0.248 1.880
N 0.874 -0.333 0.841
C 0.086 0.628 0.061
C -1.055 1.197 0.905
C -2.081 0.132 1.272
C -2.639 -0.532 0.018
C -1.522 -1.130 -0.834
C -2.052 -1.765 -2.115
N -2.566 -0.739 -3.015
C -1.499 0.153 -3.448
C -0.957 0.899 -2.239
C -0.450 -0.085 -1.184
N 2.681 1.226 1.381
H 4.792 1.212 1.206
H 4.676 -0.944 2.409
H 2.618 -0.660 3.623
H 2.228 -1.815 2.318
H 1.036 0.722 2.611
H 1.491 -0.830 0.206
H 0.722 1.458 -0.280
H -0.659 1.675 1.803
H -1.539 1.992 0.333
H -2.888 0.581 1.853
H -1.606 -0.622 1.903
H -3.342 -1.323 0.290
H -3.201 0.195 -0.572
H -1.039 -1.916 -0.246
H -2.860 -2.459 -1.879
H -1.238 -2.344 -2.583
H -3.001 -1.173 -3.816
H -0.673 -0.396 -3.929
H -1.902 0.854 -4.178
H -0.142 1.560 -2.542
H -1.754 1.525 -1.835
H 0.394 -0.621 -1.641
H 2.484 2.202 1.526

Br[C@H]1NC[C@H](N[C@@H]2CCC[C@H]3CNCC[C@@H]32)N1, C12H23BrN4

Frequencies (harmonic, cm-1): 17, 37, 52, 75, 101, 126, 138, 176, 196, 226, 259, 275, 311, 329, 358, 377, 413, 428, 450, 466, 490, 521, 539, 558, 574, 671, 703, 750, 788, 810, 830, 856, 860, 866, 875, 906, 910, 938, 953, 982, 1002, 1019, 1024, 1038, 1039, 1046, 1080, 1085, 1100, 1102, 1131, 1137, 1167, 1177, 1184, 1188, 1197, 1198, 1208, 1218, 1257, 1277, 1279, 1286, 1305, 1315, 1319, 1332, 1336, 1339, 1356, 1371, 1375, 1386, 1388, 1399, 1403, 1416, 1423, 1432, 1469, 1484, 1485, 1489, 1493, 1497, 1498, 1504, 1510, 1512, 1513, 2913, 2927, 2965, 2974, 3005, 3023, 3023, 3029, 3037, 3040, 3062, 3066, 3070, 3077, 3079, 3081, 3084, 3115, 3221, 3514, 3538, 3609, 3645
Zero-point energy: 945.5 kJ/mol
Entropy at 298.15 K (vibrations below 60 cm^-1 counted as 60): 541.0 J/(mol K)
Rotational constants (GHz): 0.703, 0.156, 0.136

40
C12H23BrN4
Br 0.896 5.325 -1.809
C 1.339 3.277 -2.542
N 2.529 2.853 -1.976
C 2.190 2.404 -0.624
C 0.745 1.866 -0.795
N 0.579 0.431 -0.828
C 0.850 -0.245 0.448
C 1.783 -1.435 0.238
C 1.121 -2.541 -0.580
C -0.178 -2.992 0.078
C -1.125 -1.817 0.292
C -2.414 -2.254 0.970
N -3.301 -1.111 1.144
C -2.705 -0.110 2.020
C -1.433 0.420 1.378
C -0.451 -0.716 1.113
N 0.372 2.411 -2.095
H 1.339 3.544 -3.586
H 3.273 3.529 -2.033
H 2.872 1.626 -0.289
H 2.206 3.240 0.078
H 0.112 2.259 0.000
H 1.160 0.060 -1.569
H 1.343 0.457 1.135
H 2.707 -1.099 -0.239
H 2.057 -1.836 1.218
H 1.808 -3.381 -0.688
H 0.904 -2.181 -1.590
H 0.050 -3.450 1.047
H -0.664 -3.758 -0.529
H -1.385 -1.388 -0.681
H -2.158 -2.729 1.933
H -2.922 -3.001 0.358
H -4.186 -1.417 1.524
H -2.460 -0.524 3.011
H -3.423 0.697 2.165
H -0.977 1.173 2.027
H -1.694 0.895 0.430
H -0.170 -1.152 2.082
H -0.588 2.671 -2.238

C#CCOC(=O)NCOC(C)=O, C7H9NO4

Frequencies (harmonic, cm-1): 26, 42, 57, 75, 87, 119, 120, 160, 207, 282, 312, 340, 357, 439, 512, 574, 579, 626, 646, 686, 701, 726, 795, 863, 948, 987, 995, 1022, 1047, 1056, 1076, 1148, 1210, 1255, 1270, 1301, 1345, 1403, 1410, 1447, 1480, 1487, 1488, 1504, 1554, 1791, 1803, 2192, 3067, 3074, 3118, 3119, 3142, 3183, 3197, 3465, 3645
Zero-point energy: 422.1 kJ/mol
Entropy at 298.15 K (vibrations below 60 cm^-1 counted as 60): 482.8 J/(mol K)
Rotational constants (GHz): 1.911, 0.391, 0.359

21
C7H9NO4
C -2.083 0.348 4.651
C -1.548 0.849 3.697
C -0.892 1.484 2.562
O -1.111 0.660 1.409
C -0.540 1.150 0.289
O 0.098 2.172 0.238
N -0.819 0.333 -0.766
C -0.161 0.518 -2.009
O 1.116 -0.147 -2.077
C 1.034 -1.491 -2.105
C 2.389 -2.119 -2.207
O -0.014 -2.086 -2.053
H -2.559 -0.099 5.488
H -1.301 2.476 2.382
H 0.177 1.587 2.737
H -1.233 -0.563 -0.575
H 0.069 1.568 -2.136
H -0.787 0.139 -2.810
H 2.297 -3.195 -2.113
H 3.039 -1.720 -1.432
H 2.829 -1.866 -3.170